Reaction thermochemistry, computed (gas phase, 298.15 K, machine-learned potential, ±0.04 eV)

| reaction | type | reaction enthalpy (eV) | Gibbs energy of reaction (eV) | log10 K |
| --- | --- | --- | --- | --- |
| CC(=O)Oc1cc(C(C)=O)nc(C(C)=O)c1 + methylamine, CN ⇌ CN=C(C)c1cc(OC(C)=O)cc(C(C)=O)n1 + water, O | imine formation with methylamine | -0.079 | -0.032 | 0.5 |
| CC(=O)Oc1cc(C(C)=O)nc(C(C)=O)c1 + hydroxylamine, NO ⇌ CC(=O)Oc1cc(C(C)=O)nc(C(C)=NO)c1 + water, O | oxime formation | -0.481 | -0.419 | 7.1 |
| CC(=O)Oc1cc(C(C)=O)nc(C(F)(F)F)c1 + chlorine, ClCl ⇌ CC(=O)c1cc(OC(=O)CCl)cc(C(F)(F)F)n1 + hydrogen chloride, Cl | chlorination of a saturated carbon | -0.946 | -0.903 | 15.3 |
| CC(=O)Oc1cc(C(C)=O)nc(C(F)(F)F)c1 + chlorine, ClCl ⇌ CC(=O)Oc1cc(C(F)(F)F)nc(C(C)=O)c1Cl + hydrogen chloride, Cl | chlorination of the aromatic ring | -0.941 | -0.909 | 15.4 |
| CC(=O)Oc1cc(C(C)C)cc(C=O)n1 + methanol, CO ⇌ COC(O)c1cc(C(C)C)cc(OC(C)=O)n1 | addition of methanol to the carbonyl group | -0.465 | 0.103 | -1.7 |
| CC(=O)Oc1cc(C(C)C)cc(C=O)n1 + water, O ⇌ acetic acid, CC(=O)O + CC(C)c1cc(O)nc(C=O)c1 | hydrolysis of the C(=O)-O bond | -0.311 | -0.358 | 6.1 |
| CC(=O)Oc1cc(C2CC2)cc(C2CC2)n1 + water, O ⇌ acetic acid, CC(=O)O + Oc1cc(C2CC2)cc(C2CC2)n1 | hydrolysis of the C(=O)-O bond | -0.229 | -0.288 | 4.9 |
| CC(=O)Oc1cc(C2CC2)cc(C2CC2)n1 + chlorine, ClCl ⇌ CC(=O)Oc1cc(C2(Cl)CC2)cc(C2CC2)n1 + hydrogen chloride, Cl | chlorination of a saturated carbon | -1.174 | -1.143 | 19.3 |
| CC(=O)Oc1cc(F)cc(CO)n1 + nitric acid, O[N+](=O)[O-] ⇌ CC(=O)Oc1cc(F)c([N+](=O)[O-])c(CO)n1 + water, O | nitration of the aromatic ring with nitric acid | -0.858 | -0.783 | 13.2 |
| CC(=O)Oc1cc(F)cc(CO)n1 + methane, C ⇌ ethane, CC + O=COc1cc(F)cc(CO)n1 | exchange of groups with methane | 0.473 | 0.462 | -7.8 |
| CC(=O)Oc1cc(N(C)C)cc(S(C)(=O)=O)n1 + chlorine, ClCl ⇌ CC(=O)Oc1cc(N(C)C)cc(S(=O)(=O)CCl)n1 + hydrogen chloride, Cl | chlorination of a saturated carbon | -1.005 | -0.951 | 16.1 |
| CC(=O)Oc1cc(N(C)C)cc(S(C)(=O)=O)n1 + methane, C ⇌ ethane, CC + CN(C)c1cc(OC=O)nc(S(C)(=O)=O)c1 | exchange of groups with methane | 0.427 | 0.404 | -6.8 |
| CC(=O)Oc1cc(N(C)C)nc(C(C)(C)C)c1 + chlorine, ClCl ⇌ CN(C)c1cc(OC(=O)CCl)cc(C(C)(C)C)n1 + hydrogen chloride, Cl | chlorination of a saturated carbon | -0.985 | -0.942 | 15.9 |
| CC(=O)Oc1cc(N(C)C)nc(C(C)(C)C)c1 + methane, C ⇌ ethane, CC + CN(C)c1cc(OC=O)cc(C(C)(C)C)n1 | exchange of groups with methane | 0.444 | 0.433 | -7.3 |